## Conformers of CS(=O)(=O)c1nc(C2CC2)co1 (calculated, isolated molecules, atoms numbered as in the SMILES, hydrogens last, machine-learned potential, ±0.004 eV)

conformer: shape | relative energy (eV)
1: C1-S2-C5-N6 0°; N6-C7-C8-C9 34° | 0.000
2: C1-S2-C5-N6 11°; N6-C7-C8-C9 35° | 0.001
3: C1-S2-C5-N6 1°; N6-C7-C8-C9 161° | 0.060
4: C1-S2-C5-N6 -10°; N6-C7-C8-C9 -162° | 0.061